Geometry, calculated (isolated molecules, Å, at the energy minimum)

N#CCCC[C@H](Cl)c1ccco1, C9H10ClNO

Rotational constants (GHz): 1.280, 0.500, 0.419

22
N#CCCC[C@H](Cl)c1ccco1 C9H10ClNO
N -0.414 3.171 -1.860
C -1.228 2.624 -1.247
C -2.215 1.900 -0.445
C -1.654 1.482 0.918
C -0.345 0.707 0.838
C -0.364 -0.486 -0.107
Cl -1.736 -1.594 0.325
C 0.905 -1.240 -0.111
C 1.698 -1.687 -1.118
C 2.794 -2.362 -0.494
C 2.576 -2.271 0.840
O 1.430 -1.587 1.095
H -3.089 2.537 -0.315
H -2.539 1.025 -1.009
H -1.492 2.371 1.527
H -2.412 0.879 1.414
H -0.066 0.361 1.832
H 0.455 1.364 0.487
H -0.567 -0.176 -1.129
H 1.520 -1.552 -2.170
H 3.626 -2.846 -0.972
H 3.115 -2.619 1.701

COC[P@](C)c1c(B(O)O)cc(C)n1C, C9H17BNO3P

Rotational constants (GHz): 0.619, 0.416, 0.300

32
COC[P@](C)c1c(B(O)O)cc(C)n1C C9H17BNO3P
C -3.383 0.801 1.803
O -2.491 0.586 0.728
C -1.659 1.707 0.518
P -0.437 1.513 -0.844
C -1.489 0.847 -2.189
C 0.670 0.189 -0.345
C 2.025 0.410 -0.075
B 2.858 1.723 -0.133
O 4.171 1.633 0.245
O 2.399 2.944 -0.532
C 2.577 -0.854 0.267
C 1.581 -1.796 0.192
C 1.642 -3.265 0.435
N 0.420 -1.159 -0.169
C -0.829 -1.852 -0.415
H -4.027 1.663 1.609
H -2.837 0.971 2.735
H -3.995 -0.091 1.900
H -1.090 1.944 1.424
H -2.270 2.587 0.272
H -0.841 0.487 -2.987
H -2.090 1.665 -2.584
H -2.152 0.049 -1.868
H 4.604 2.485 0.167
H 1.468 2.910 -0.788
H 3.603 -1.042 0.535
H 1.327 -3.837 -0.439
H 2.667 -3.542 0.666
H 1.015 -3.568 1.275
H -0.858 -2.753 0.192
H -0.918 -2.138 -1.464
H -1.659 -1.217 -0.130

CS(=O)(=O)c1ccc(C=O)c(/C=N\c2ncccn2)c1, C13H11N3O3S

Rotational constants (GHz): 0.390, 0.306, 0.204

31
CS(=O)(=O)c1ccc(C=O)c(/C=N\c2ncccn2)c1 C13H11N3O3S
C 0.576 1.230 3.640
S 1.502 0.935 2.165
O 2.771 0.386 2.541
O 1.421 2.112 1.352
C 0.585 -0.345 1.354
C 0.977 -1.669 1.511
C 0.252 -2.650 0.848
C -0.830 -2.317 0.035
C -1.519 -3.428 -0.664
O -2.434 -3.293 -1.441
C -1.207 -0.974 -0.133
C -2.336 -0.556 -1.008
N -2.282 0.375 -1.873
C -1.051 0.992 -2.152
N -0.973 2.288 -1.844
C 0.191 2.874 -2.118
C 1.245 2.200 -2.719
C 1.029 0.865 -3.018
N -0.114 0.239 -2.730
C -0.492 0.008 0.550
H -0.424 1.559 3.371
H 1.107 2.018 4.170
H 0.552 0.320 4.232
H 1.835 -1.908 2.121
H 0.537 -3.690 0.944
H -1.126 -4.431 -0.421
H -3.285 -1.060 -0.876
H 0.276 3.917 -1.843
H 2.180 2.689 -2.939
H 1.794 0.264 -3.492
H -0.758 1.051 0.438

OC(c1ccccc1)c1ccccc1, C13H12O

Rotational constants (GHz): 1.424, 0.430, 0.397

26
OC(c1ccccc1)c1ccccc1 C13H12O
O -1.285 -1.350 1.646
C -1.130 -0.255 0.751
C 0.024 0.627 1.169
C 1.325 0.119 1.180
C 2.383 0.918 1.586
C 2.156 2.235 1.981
C 0.866 2.747 1.970
C -0.197 1.941 1.567
C -0.946 -0.807 -0.644
C -0.826 0.084 -1.712
C -0.657 -0.386 -3.006
C -0.600 -1.756 -3.249
C -0.718 -2.645 -2.189
C -0.892 -2.174 -0.889
H -1.254 -0.998 2.537
H -2.041 0.354 0.757
H 1.497 -0.901 0.863
H 3.388 0.519 1.591
H 2.983 2.857 2.293
H 0.684 3.768 2.275
H -1.205 2.337 1.561
H -0.857 1.150 -1.524
H -0.566 0.315 -3.825
H -0.466 -2.124 -4.256
H -0.676 -3.710 -2.370
H -0.990 -2.863 -0.064

OB(O)[C@H]1C=C1Cc1ccccc1, C10H11BO2

Rotational constants (GHz): 1.192, 0.636, 0.515

24
OB(O)[C@H]1C=C1Cc1ccccc1 C10H11BO2
O 3.495 0.312 -0.202
B 2.327 -0.362 -0.408
O 1.808 -1.077 0.636
C 1.654 -0.300 -1.812
C 0.867 -1.511 -2.329
C 0.148 -0.510 -1.955
C -1.142 0.148 -1.647
C -1.242 0.369 -0.157
C -1.785 -0.620 0.663
C -1.802 -0.462 2.045
C -1.271 0.688 2.620
C -0.731 1.678 1.809
C -0.716 1.519 0.428
H 3.805 0.202 0.700
H 0.949 -1.453 0.433
H 2.129 0.328 -2.564
H 0.969 -2.505 -2.721
H -1.189 1.106 -2.168
H -1.966 -0.472 -1.999
H -2.199 -1.515 0.216
H -2.228 -1.234 2.670
H -1.279 0.810 3.694
H -0.315 2.573 2.250
H -0.285 2.286 -0.202

CC(=O)c1ccc(Br)cc1, C8H7BrO

Rotational constants (GHz): 3.700, 0.374, 0.340

17
CC(=O)c1ccc(Br)cc1 C8H7BrO
C -2.318 -1.169 -0.926
C -1.238 -0.209 -1.354
O -1.260 0.310 -2.451
C -0.132 0.097 -0.395
C -0.063 -0.482 0.872
C 0.982 -0.172 1.737
C 1.954 0.725 1.319
Br 3.376 1.154 2.482
C 1.905 1.316 0.061
C 0.860 0.996 -0.791
H -1.893 -2.144 -0.687
H -3.033 -1.271 -1.735
H -2.824 -0.802 -0.033
H -0.820 -1.180 1.198
H 1.039 -0.619 2.718
H 2.673 2.013 -0.240
H 0.793 1.437 -1.775